# Calculated heats of reaction (isolated molecules, 298.15 K, machine-learned potential, ±0.7 kcal/mol)

reaction	type	heat of reaction (kcal/mol)
C=CCNC(=O)c1cccc(Cl)c1 + hydrogen chloride (Cl) → O=C(NCCCCl)c1cccc(Cl)c1	addition of hydrogen chloride to the C=C bond	-16.6
C=CCNC(=O)c1cccc(Cl)c1 + chlorine (ClCl) → C=CCNC(=O)c1cc(Cl)ccc1Cl + hydrogen chloride (Cl)	chlorination of the aromatic ring	-26.3
CCCc1nnns1 + chlorine (ClCl) → CCC(Cl)c1nnns1 + hydrogen chloride (Cl)	chlorination of a saturated carbon	-27.8
CCCc1nnns1 + chlorine (ClCl) → CC(Cl)Cc1nnns1 + hydrogen chloride (Cl)	chlorination of a saturated carbon	-31.0
N#CCC1CS1 + hydrogen peroxide (OO) → N#CCC1CS1=O + water (O)	oxidation of the sulfur atom with hydrogen peroxide	-49.2
N#CCC1CS1 + water (O) → NC(=O)CC1CS1	addition of water to the C≡N bond	-18.6
CS(=O)(=O)c1cnc(Br)nc1 + nitric acid (O[N+](=O)[O-]) → CS(=O)(=O)c1cnc(Br)nc1[N+](=O)[O-] + water (O)	nitration of the aromatic ring with nitric acid	-20.8
CS(=O)(=O)c1cnc(Br)nc1 + hydrogen chloride (Cl) → CS(=O)(=O)c1cnc(Cl)nc1 + hydrogen bromide (Br)	exchange of bromine for chlorine	0.1
CCCCc1cccc(CC)c1 + methane (C) → ethane (CC) + CCCc1cccc(CC)c1	exchange of groups with methane	2.7
CCCCc1cccc(CC)c1 + methane (C) → propane (CCC) + CCc1cccc(CC)c1	exchange of groups with methane	3.1
O=C1C=CC=CC1c1cccs1 + ethylene (C=C) → O=C1C2C=CC(CC2)C1c1cccs1	Diels-Alder reaction with ethylene	-31.6
O=C1C=CC=CC1c1cccs1 + hydrogen cyanide (C#N) → N#CC1(O)C=CC=CC1c1cccs1	addition of hydrogen cyanide to the carbonyl group	-7.6
C=CC(OCC=CN(C)C)c1ccc(C)cc1 + water (O) → C=CC(OCC(O)CN(C)C)c1ccc(C)cc1	addition of water to the C=C bond	-6.8
C=CC(OCC=CN(C)C)c1ccc(C)cc1 + chlorine (ClCl) → C=CC(OCC=CN(C)C)c1ccc(C)c(Cl)c1 + hydrogen chloride (Cl)	chlorination of the aromatic ring	-31.0
O=C(C=CO)Cc1ccccc1 + methylamine (CN) → CN=C(C=CO)Cc1ccccc1 + water (O)	imine formation with methylamine	7.9
O=C(C=CO)Cc1ccccc1 + water (O) → O=C(Cc1ccccc1)C(O)CO	addition of water to the C=C bond	1.1
C=CCOC(=O)c1cccc(CN)c1 + hydrogen chloride (Cl) → NCc1cccc(C(=O)OCCCCl)c1	addition of hydrogen chloride to the C=C bond	-16.6
C=CCOC(=O)c1cccc(CN)c1 + nitric acid (O[N+](=O)[O-]) → C=CCOC(=O)c1cc(CN)ccc1[N+](=O)[O-] + water (O)	nitration of the aromatic ring with nitric acid	-24.5
CSC1CCC(Br)C(C(=O)O)C1 + methane (C) → CSC1CCC(Br)C(C)C1 + formic acid (O=CO)	exchange of groups with methane	7.7
CSC1CCC(Br)C(C(=O)O)C1 + chlorine (ClCl) → CSC1CCC(Br)C(Cl)(C(=O)O)C1 + hydrogen chloride (Cl)	chlorination of a saturated carbon	-27.4
COC(=O)CNC1CS1 + chlorine (ClCl) → COC(=O)C(Cl)NC1CS1 + hydrogen chloride (Cl)	chlorination of a saturated carbon	-29.2
COC(=O)CNC1CS1 + hydrogen peroxide (OO) → COC(=O)CNC1CS1=O + water (O)	oxidation of the sulfur atom with hydrogen peroxide	-49.2
CCC=CO[Si](C)(C)C + hydrogen bromide (Br) → CCCC(Br)O[Si](C)(C)C	addition of hydrogen bromide to the C=C bond	-17.7
CCC=CO[Si](C)(C)C + hydrogen ([H][H]) → CCCCO[Si](C)(C)C	hydrogenation of the C=C bond	-25.8